**Computed bonds broken and formed (isolated molecules, 298.15 K, bond dissociation enthalpies in kJ/mol, ±3 kJ/mol)**

COc1ccc(C(N)(C#N)CSC)cc1 + CCl -> C + CSCC(N)(C#N)c1ccc(OCCl)cc1; broken H-C in COc1ccc(C(N)(C#N)CSC)cc1 409, C-Cl in CCl 350; formed H-C in C 438, C-Cl in CSCC(N)(C#N)c1ccc(OCCl)cc1 340; ΔH 759 - 778 = -19 kJ/mol

COc1ccc(CC(N)(C#N)c2cccs2)cc1 + ClCl -> Clc1cccs1 + COc1ccc(CC(N)(Cl)C#N)cc1; broken C-C in COc1ccc(CC(N)(C#N)c2cccs2)cc1 387, Cl-Cl in ClCl 242; formed C-Cl in Clc1cccs1 409, C-Cl in COc1ccc(CC(N)(Cl)C#N)cc1 286; ΔH 629 - 695 = -66 kJ/mol